**Conformers of CC#C[C@H](C=O)/C=C\OC(F)(F)F, computed (gas phase, atoms numbered as in the SMILES, hydrogens last, ±0.1 kcal/mol)**

conformer,shape,energy above the lowest (kcal/mol)
1,C3-C4-C5-O6 -127°; C3-C4-C7-C8 -112°; C7-C8-O9-C10 -179°; C8-O9-C10-F11 60°,0.00
2,C3-C4-C5-O6 -128°; C3-C4-C7-C8 -117°; C7-C8-O9-C10 177°; C8-O9-C10-F11 -61°,0.01
3,C3-C4-C5-O6 -128°; C3-C4-C7-C8 -122°; C7-C8-O9-C10 165°; C8-O9-C10-F11 -60°,0.05
4,C3-C4-C5-O6 -127°; C3-C4-C7-C8 -119°; C7-C8-O9-C10 -172°; C8-O9-C10-F11 59°,0.05
5,C3-C4-C5-O6 -127°; C3-C4-C7-C8 -109°; C7-C8-O9-C10 164°; C8-O9-C10-F11 -60°,0.06